Bond dissociation enthalpies (calculated, gas phase, 298.15 K, some bonds left out, from a machine-learned potential, ±1.9 kJ/mol)

ON=CC1CCCC1S

| bond | radicals formed | bond dissociation enthalpy (kJ/mol) |
| --- | --- | --- |
| N-O | [OH] (hydroxyl radical) + [N]=CC1CCCC1S | 258 |
| C-C | [CH]=NO + SC1[CH]CCC1 | 392 |
| C-S | ON=CC1[CH]CCC1 + [SH] (sulfanyl radical) | 306 |
| O-H | [O]N=CC1CCCC1S + [H] (hydrogen atom) | 355 |
| C-H | ON=[C]C1CCCC1S + [H] (hydrogen atom) | 434 |
| C-H | ON=C[C]1CCCC1S + [H] (hydrogen atom) | 342 |
| C-H | ON=CC1[CH]CCC1S + [H] (hydrogen atom) | 407 |
| C-H | ON=CC1C[CH]CC1S + [H] (hydrogen atom) | 404 |
| C-H | ON=CC1CC[CH]C1S + [H] (hydrogen atom) | 405 |
| C-H | ON=CC1CCC[C]1S + [H] (hydrogen atom) | 381 |
| S-H | ON=CC1CCCC1[S] + [H] (hydrogen atom) | 368 |

C=CCC=NCC(N)=O

| bond | radicals formed | bond dissociation enthalpy (kJ/mol) |
| --- | --- | --- |
| C-C | [CH]=C (vinyl radical) + [CH2]C=NCC(N)=O | 372 |
| C-C | [CH2]C=C (allyl radical) + [CH]=NCC(N)=O | 321 |
| C-N | C=CCC=[N] + [CH2]C(N)=O | 308 |
| C-C | [CH2]N=CCC=C + N[C]=O | 324 |
| C-N | C=CCC=NC[C]=O + [NH2] (amino radical) | 427 |
| C-H | [CH]=CCC=NCC(N)=O + [H] (hydrogen atom) | 466 |
| C-H | C=[C]CC=NCC(N)=O + [H] (hydrogen atom) | 455 |
| C-H | C=C[CH]C=NCC(N)=O + [H] (hydrogen atom) | 323 |
| C-H | C=CC[C]=NCC(N)=O + [H] (hydrogen atom) | 409 |
| C-H | C=CCC=N[CH]C(N)=O + [H] (hydrogen atom) | 351 |
| N-H | C=CCC=NCC([NH])=O + [H] (hydrogen atom) | 486 |

CNC(=O)CCCO

| bond | radicals formed | bond dissociation enthalpy (kJ/mol) |
| --- | --- | --- |
| C-N | [CH3] (methyl radical) + [NH]C(=O)CCCO | 403 |
| C-N | C[NH] + O=[C]CCCO | 410 |
| C-C | CN[C]=O + [CH2]CCO | 377 |
| C-C | [CH2]C(=O)NC + [CH2]CO | 371 |
| C-C | [CH2]CC(=O)NC + [CH2]O | 371 |
| C-O | [CH2]CCC(=O)NC + [OH] (hydroxyl radical) | 404 |
| C-H | [CH2]NC(=O)CCCO + [H] (hydrogen atom) | 392 |
| C-H | CNC(=O)[CH]CCO + [H] (hydrogen atom) | 392 |
| C-H | CNC(=O)C[CH]CO + [H] (hydrogen atom) | 414 |
| C-H | CNC(=O)CC[CH]O + [H] (hydrogen atom) | 386 |
| O-H | CNC(=O)CCC[O] + [H] (hydrogen atom) | 442 |

[N-]=[N+]=CC1CCCC1

| bond | radicals formed | bond dissociation enthalpy (kJ/mol) |
| --- | --- | --- |
| C-C | [CH]=[N+]=[N-] + [CH]1CCCC1 | 347 |
| C-H | [N-]=[N+]=[C]C1CCCC1 + [H] (hydrogen atom) | 399 |
| C-H | [N-]=[N+]=C[C]1CCCC1 + [H] (hydrogen atom) | 291 |
| C-H | [N-]=[N+]=CC1[CH]CCC1 + [H] (hydrogen atom) | 405 |
| C-H | [N-]=[N+]=CC1C[CH]CC1 + [H] (hydrogen atom) | 404 |

CSC1C=CC=CC=C1

| bond | radicals formed | bond dissociation enthalpy (kJ/mol) |
| --- | --- | --- |
| C-S | [CH3] (methyl radical) + [S]C1C=CC=CC=C1 | 312 |
| C-S | C[S] + [CH]1C=CC=CC=C1 | 195 |
| C-H | [CH2]SC1C=CC=CC=C1 + [H] (hydrogen atom) | 392 |
| C-H | CS[C]1C=CC=CC=C1 + [H] (hydrogen atom) | 306 |
| C-H | CSC1[C]=CC=CC=C1 + [H] (hydrogen atom) | 454 |
| C-H | CSC1C=[C]C=CC=C1 + [H] (hydrogen atom) | 449 |
| C-H | CSC1C=C[C]=CC=C1 + [H] (hydrogen atom) | 453 |

NC1CCCCCO1

| bond | radicals formed | bond dissociation enthalpy (kJ/mol) |
| --- | --- | --- |
| C-N | [NH2] (amino radical) + [CH]1CCCCCO1 | 366 |
| N-H | [NH]C1CCCCCO1 + [H] (hydrogen atom) | 429 |
| C-H | N[C]1CCCCCO1 + [H] (hydrogen atom) | 390 |
| C-H | NC1[CH]CCCCO1 + [H] (hydrogen atom) | 408 |
| C-H | NC1C[CH]CCCO1 + [H] (hydrogen atom) | 407 |
| C-H | NC1CC[CH]CCO1 + [H] (hydrogen atom) | 407 |
| C-H | NC1CCC[CH]CO1 + [H] (hydrogen atom) | 419 |
| C-H | NC1CCCC[CH]O1 + [H] (hydrogen atom) | 395 |

CC(C)CC=CCBr

| bond | radicals formed | bond dissociation enthalpy (kJ/mol) |
| --- | --- | --- |
| C-C | [CH3] (methyl radical) + C[CH]CC=CCBr | 372 |
| C-C | C[CH]C (isopropyl radical) + [CH2]C=CCBr | 305 |
| C-C | [CH2]C(C)C + [CH]=CCBr | 429 |
| C-C | [CH]=CCC(C)C + [CH2]Br | 425 |
| C-Br | [CH2]C=CCC(C)C + [Br] (bromine atom) | 238 |
| C-H | [CH2]C(C)CC=CCBr + [H] (hydrogen atom) | 426 |
| C-H | C[C](C)CC=CCBr + [H] (hydrogen atom) | 407 |
| C-H | CC(C)[CH]C=CCBr + [H] (hydrogen atom) | 356 |
| C-H | CC(C)C[C]=CCBr + [H] (hydrogen atom) | 454 |
| C-H | CC(C)CC=[C]CBr + [H] (hydrogen atom) | 452 |
| C-H | CC(C)CC=C[CH]Br + [H] (hydrogen atom) | 359 |

C1CC2SCCC2S1

| bond | radicals formed | bond dissociation enthalpy (kJ/mol) |
| --- | --- | --- |
| C-H | [CH]1CC2SCCC2S1 + [H] (hydrogen atom) | 389 |
| C-H | [CH]1CSC2CCSC12 + [H] (hydrogen atom) | 413 |
| C-H | C1CC2SCC[C]2S1 + [H] (hydrogen atom) | 390 |